# Effects of one substituent, computed (gas phase, 298.15 K, from a machine-learned potential, ±2 kJ/mol)

## Bond dissociation enthalpy

| substituent | molecule | product | bond dissociation enthalpy (kJ/mol) |
| --- | --- | --- | --- |
| vinyl | C=CCSSCC=O | C=C[CH]SSCC=O + [H] | 353 |
| 4-pyridyl | O=CCSSCc1ccncc1 | O=CCSS[CH]c1ccncc1 + [H] | 368 |
| methyl | CCSSCC=O | C[CH]SSCC=O + [H] | 393 |
| trifluoromethoxy | O=CCSSCOC(F)(F)F | O=CCSS[CH]OC(F)(F)F + [H] | 397 |
| H | CSSCC=O | [CH2]SSCC=O + [H] | 402 |

| substituent | molecule | product | bond dissociation enthalpy (kJ/mol) |
| --- | --- | --- | --- |
| benzyl | CCCC(=O)OC(=O)CCc1ccccc1 | CC[CH]C(=O)OC(=O)CCc1ccccc1 + [H] | 389 |
| H | CCCC(=O)OC(C)=O | CC[CH]C(=O)OC(C)=O + [H] | 389 |
| amino | CCCC(=O)OC(=O)CN | CC[CH]C(=O)OC(=O)CN + [H] | 391 |
| phenoxy | CCCC(=O)OC(=O)COc1ccccc1 | CC[CH]C(=O)OC(=O)COc1ccccc1 + [H] | 393 |
| methoxycarbonyl | CCCC(=O)OC(=O)CC(=O)OC | CC[CH]C(=O)OC(=O)CC(=O)OC + [H] | 393 |

## Hydrolysis of the C(=O)-N bond with O

| substituent | molecule | product | reaction enthalpy (kJ/mol) |
| --- | --- | --- | --- |
| ethyl | CCCC(=O)NCSC | CCCC(=O)O + CSCN | 24 |
| trifluoromethyl | CSCNC(=O)CC(F)(F)F | CSCN + O=C(O)CC(F)(F)F | 31 |
| phenyl | CSCNC(=O)Cc1ccccc1 | CSCN + O=C(O)Cc1ccccc1 | 32 |
| sulfooxy | CSCNC(=O)COS(=O)(=O)O | CSCN + O=C(O)COS(=O)(=O)O | 38 |
| methylsulfonyl | CSCNC(=O)CS(C)(=O)=O | CS(=O)(=O)CC(=O)O + CSCN | 44 |